Relaxed molecules, computed positions (Å). Atoms in no particular order

atom x y z
H1 0.292 -2.055 0.232
H2 2.316 1.180 1.678
H3 -2.477 0.937 -1.832
H4 1.362 1.479 0.351
H5 0.480 0.591 -1.331
H6 -0.123 -0.939 -1.920
H7 1.552 -0.991 1.939
H8 -1.864 1.189 0.477
H9 -2.686 -0.921 -0.328
C10 0.485 -0.997 0.133
C11 1.187 -0.405 1.107
C12 -0.110 -0.286 -1.046
Si13 -1.866 0.260 -0.668
N14 1.454 0.960 1.209

Bonds of each atom but hydrogen, with their lengths:
C10: H1 1.080, C11 1.339, C12 1.500
C11: H7 1.081, C10 1.339, N14 1.395
C12: H5 1.095, H6 1.091, C10 1.500, Si13 1.877
Si13: H3 1.479, H8 1.474, H9 1.477, C12 1.877
N14: H2 1.006, H4 1.007, C11 1.395

Double bond: C10=C11

SMILES: N/C=C\C[SiH3]

Atoms in the order of the SMILES: N14, C11, C10, C12, Si13

---

atom x y z
Br1 -0.388 -2.901 -1.844
C2 -0.430 -1.870 -0.231
C3 0.516 1.879 -0.224
H4 -0.233 2.114 -0.972
H5 -1.446 -1.882 0.148
O6 1.011 0.048 1.573
S7 -0.008 0.467 0.670
H8 0.277 -2.308 0.466
H9 0.595 2.679 0.507
H10 1.482 1.669 -0.671
O11 -0.039 -0.543 -0.569
O12 -1.337 0.647 1.146

Bonds of each atom but hydrogen, with their lengths:
Br1: C2 1.915
C2: Br1 1.915, H5 1.084, H8 1.085, O11 1.424
C3: H4 1.084, S7 1.751, H9 1.087, H10 1.085
O6: S7 1.425
S7: C3 1.751, O6 1.425, O11 1.599, O12 1.423
O11: C2 1.424, S7 1.599
O12: S7 1.423

Double bonds: O6=S7, S7=O12

SMILES: CS(=O)(=O)OCBr

Atoms in the order of the SMILES: C3, S7, O6, O12, O11, C2, Br1

---

atom x y z
C1 -0.771 -0.594 -1.936
H2 0.280 1.244 -2.218
O3 0.341 1.354 3.764
O4 0.405 0.746 -0.276
C5 0.368 0.330 -1.634
H6 -0.800 -0.968 -2.953
C7 -1.704 -0.957 -1.060
H8 -2.501 -1.626 -1.349
H9 1.366 -0.735 2.537
H10 -1.696 -0.595 -0.043
C11 0.915 -0.161 0.580
C12 0.917 0.020 1.909
C13 0.338 1.192 2.559
H14 -0.116 1.941 1.892
H15 1.320 -0.140 -1.900
H16 1.340 -1.050 0.126

Bonds of each atom but hydrogen, with their lengths:
C1: C5 1.497, H6 1.084, C7 1.330
O3: C13 1.216
O4: C5 1.421, C11 1.347
C5: C1 1.497, H2 1.088, O4 1.421, H15 1.095
C7: C1 1.330, H8 1.080, H10 1.080
C11: O4 1.347, C12 1.341, H16 1.085
C12: H9 1.080, C11 1.341, C13 1.460
C13: O3 1.216, C12 1.460, H14 1.101

Double bonds: C1=C7, O3=C13, C11=C12

SMILES: C=CCO/C=C\C=O

Atoms in the order of the SMILES: C7, C1, C5, O4, C11, C12, C13, O3